Calculated conformers (gas phase, atoms numbered as in the SMILES, hydrogens last, machine-learned potential, ±0.1 kcal/mol)

**C[C@H]1CCC=C[C@H]1CN**

conformer	shape	ΔE (kcal/mol)
1	C6-C7-C8-N9 65°; C7-C8-N9-H23 -175°	0.00
2	C6-C7-C8-N9 -179°; C7-C8-N9-H23 180°	0.02
3	C6-C7-C8-N9 -54°; C7-C8-N9-H23 72°	0.29
4	C6-C7-C8-N9 -54°; C7-C8-N9-H23 62°	0.67
5	C6-C7-C8-N9 62°; C7-C8-N9-H23 70°	0.95

**C[C@H]1CCC=C[C@@H]1CN**

conformer	shape	ΔE (kcal/mol)
1	C6-C7-C8-N9 -66°; C7-C8-N9-H23 176°	0.00
2	C6-C7-C8-N9 -63°; C7-C8-N9-H23 52°	0.09
3	C6-C7-C8-N9 66°; C7-C8-N9-H23 70°	0.56
4	C6-C7-C8-N9 169°; C7-C8-N9-H23 -70°	0.69
5	C6-C7-C8-N9 169°; C7-C8-N9-H23 61°	0.85

**C[C@H]1CCC=C[C@H]1Cc1ccccc1**

conformer	shape	ΔE (kcal/mol)
1	C6-C7-C8-C9 -59°; C7-C8-C9-C10 -78°	0.00
2	C6-C7-C8-C9 -64°; C7-C8-C9-C10 104°	0.17
3	C6-C7-C8-C9 67°; C7-C8-C9-C10 111°	1.35
4	C6-C7-C8-C9 -152°; C7-C8-C9-C10 -126°	1.48

**C[C@H]1CCC=C[C@@H]1Cc1ccccc1**

conformer	shape	ΔE (kcal/mol)
1	C6-C7-C8-C9 66°; C7-C8-C9-C10 70°	0.00
2	C6-C7-C8-C9 171°; C7-C8-C9-C10 -71°	0.22
3	C6-C7-C8-C9 -68°; C7-C8-C9-C10 -96°	0.30
4	C6-C7-C8-C9 -71°; C7-C8-C9-C10 -102°	0.34
5	C6-C7-C8-C9 58°; C7-C8-C9-C10 -102°	0.53

**C[C@H]1CCC=C[C@H]1P(C)C**

conformer	shape	ΔE (kcal/mol)
1	C6-C7-P8-C9 -145°	0.00
2	C6-C7-P8-C9 -74°	0.59
3	C6-C7-P8-C9 42°	0.79
4	C6-C7-P8-C9 64°	3.45
5	C6-C7-P8-C9 88°	4.03

**C[C@H]1CCC=C[C@@H]1P(C)C**

conformer	shape	ΔE (kcal/mol)
1	C6-C7-P8-C9 57°	0.00
2	C6-C7-P8-C9 59°	0.26
3	C6-C7-P8-C9 -35°	1.18
4	C6-C7-P8-C9 172°	1.83
5	C6-C7-P8-C9 165°	2.40